## Calculated enthalpies of homolysis (isolated molecules, 298.15 K, from a machine-learned potential, ±2 kJ/mol)

### O=C(O)c1cccc(S(=O)(=O)NCBr)c1

bond: radicals formed; enthalpy of homolysis (kJ/mol)
- C-H: O=C(O)c1[c]c(S(=O)(=O)NCBr)ccc1 + [H]; 485
- C-H: O=C(O)c1[c]ccc(S(=O)(=O)NCBr)c1 + [H]; 479
- C-H: O=C(O)c1cc[c]c(S(=O)(=O)NCBr)c1 + [H]; 479
- C-H: O=C(O)c1c[c]cc(S(=O)(=O)NCBr)c1 + [H]; 476
- O-H: [O]C(=O)c1cccc(S(=O)(=O)NCBr)c1 + [H]; 462
- C-O: O=[C]c1cccc(S(=O)(=O)NCBr)c1 + [OH]; 461
- C-C: O=[C]O + O=S(=O)(NCBr)c1c[c]ccc1; 446
- N-H: O=C(O)c1cccc(S(=O)(=O)[N]CBr)c1 + [H]; 441
- C-H: O=C(O)c1cccc(S(=O)(=O)N[CH]Br)c1 + [H]; 404
- C-N: [NH]S(=O)(=O)c1cccc(C(=O)O)c1 + [CH2]Br; 377
- C-S: O=C(O)c1c[c]ccc1 + O=[S](=O)NCBr; 358
- N-S: O=C(O)c1cccc([S](=O)=O)c1 + [NH]CBr; 313
- C-Br: [CH2]NS(=O)(=O)c1cccc(C(=O)O)c1 + [Br]; 279

### Oc1cc(C(F)F)ccn1

- C-H: Oc1[c]c(C(F)F)ccn1 + [H]; 484
- C-H: Oc1cc(C(F)F)[c]cn1 + [H]; 484
- C-O: [OH] + FC(F)c1c[c]ncc1; 483
- C-H: Oc1cc(C(F)F)c[c]n1 + [H]; 456
- C-F: Oc1cc([CH]F)ccn1 + [F]; 449
- C-C: Oc1c[c]ccn1 + F[CH]F; 438
- O-H: [O]c1cc(C(F)F)ccn1 + [H]; 411
- C-H: Oc1cc([C](F)F)ccn1 + [H]; 391

### CSC1CC1

- C-H: CSC1[CH]C1 + [H]; 454
- C-H: CS[C]1CC1 + [H]; 418
- C-H: [CH2]SC1CC1 + [H]; 393
- C-S: C[S] + [CH]1CC1; 344
- C-S: [CH3] + [S]C1CC1; 294

### CC(=O)OC=CC=CC(C)C

- C-C: [CH]=COC(C)=O + [CH]=CC(C)C; 499
- C-H: CC(=O)O[C]=CC=CC(C)C + [H]; 478
- C-H: CC(=O)OC=CC=[C]C(C)C + [H]; 458
- C-H: CC(=O)OC=[C]C=CC(C)C + [H]; 439
- C-H: CC(=O)OC=C[C]=CC(C)C + [H]; 428
- C-H: [CH2]C(C)C=CC=COC(C)=O + [H]; 428
- C-O: CC([O])=O + [CH]=CC=CC(C)C; 423
- C-C: [CH]=CC=COC(C)=O + C[CH]C; 421
- C-H: [CH2]C(=O)OC=CC=CC(C)C + [H]; 412
- C-C: [CH3] + CC(C)C=CC=CO[C]=O; 396
- C-H: C[C](C)C=CC=COC(C)=O + [H]; 325
- C-C: C[CH]C=CC=COC(C)=O + [CH3]; 287
- C-O: C[C]=O + CC(C)C=CC=C[O]; 277

### C=CC=C(F)C(=O)c1ccco1

- C-F: C=CC=[C]C(=O)c1ccco1 + [F]; 513
- C-C: [CH]=C + [CH]=C(F)C(=O)c1ccco1; 504
- C-H: C=CC=C(F)C(=O)c1c[c]co1 + [H]; 503
- C-H: C=CC=C(F)C(=O)c1[c]cco1 + [H]; 501
- C-H: C=CC=C(F)C(=O)c1cc[c]o1 + [H]; 501
- C-H: [CH]=CC=C(F)C(=O)c1ccco1 + [H]; 472
- C-H: C=C[C]=C(F)C(=O)c1ccco1 + [H]; 449
- C-C: C=CC=C(F)[C]=O + [c]1ccco1; 445
- C-C: C=CC=[C]F + O=[C]c1ccco1; 415
- C-H: C=[C]C=C(F)C(=O)c1ccco1 + [H]; 406

### O=C(CF)CBr

- C-F: [CH2]C(=O)CBr + [F]; 431
- C-H: O=C([CH]F)CBr + [H]; 380
- C-H: O=C([CH]Br)CF + [H]; 378
- C-C: O=[C]CF + [CH2]Br; 342
- C-C: O=[C]CBr + [CH2]F; 342
- C-Br: [CH2]C(=O)CF + [Br]; 254